**Bond dissociation enthalpies (calculated, isolated molecules, 298.15 K, some bonds left out, ±0.6 kcal/mol)**

**Cc1cc(O)c([N+](=O)[O-])c(C=NO)c1**

bond: radicals formed, bond dissociation enthalpy (kcal/mol)
- N-O: Cc1cc(O)c([N+](=O)[O-])c(C=[N])c1 + hydroxyl radical ([OH]), 63.1
- O-H: Cc1cc(O)c([N+](=O)[O-])c(C=N[O])c1 + hydrogen atom ([H]), 83.7
- C-H: [CH2]c1cc(O)c([N+](=O)[O-])c(C=NO)c1 + hydrogen atom ([H]), 91.8
- O-H: Cc1cc([O])c([N+](=O)[O-])c(C=NO)c1 + hydrogen atom ([H]), 93.9
- C-H: Cc1cc(O)c([N+](=O)[O-])c([C]=NO)c1 + hydrogen atom ([H]), 100.9
- C-C: methyl radical ([CH3]) + O=[N+]([O-])c1c(O)c[c]cc1C=NO, 104.8
- C-C: Cc1c[c]c([N+](=O)[O-])c(O)c1 + [CH]=NO, 108.5
- C-H: Cc1[c]c(C=NO)c([N+](=O)[O-])c(O)c1 + hydrogen atom ([H]), 115.0
- C-H: Cc1[c]c(O)c([N+](=O)[O-])c(C=NO)c1 + hydrogen atom ([H]), 115.6
- C-O: Cc1c[c]c([N+](=O)[O-])c(C=NO)c1 + hydroxyl radical ([OH]), 116.3

**Cc1cc(O)c[nH]1**

- O-H: Cc1cc([O])c[nH]1 + hydrogen atom ([H]), 77.5
- N-H: CC1=CC(O)=C[N]1 + hydrogen atom ([H]), 85.3
- C-H: [CH2]c1cc(O)c[nH]1 + hydrogen atom ([H]), 85.8
- C-C: methyl radical ([CH3]) + Oc1c[c][nH]c1, 110.8
- C-O: Cc1c[c]c[nH]1 + hydroxyl radical ([OH]), 112.4
- C-H: Cc1cc(O)[c][nH]1 + hydrogen atom ([H]), 113.4
- C-H: Cc1[c]c(O)c[nH]1 + hydrogen atom ([H]), 119.7

**Cc1cc(O)cc(OC23CCCCC2CCSC3)c1**

- C-O: Cc1cc([O])cc(O)c1 + C1CCC2CCSC[C]2C1, 62.3
- O-H: Cc1cc([O])cc(OC23CCCCC2CCSC3)c1 + hydrogen atom ([H]), 85.0
- C-H: [CH2]c1cc(O)cc(OC23CCCCC2CCSC3)c1 + hydrogen atom ([H]), 89.8
- C-H: Cc1cc(O)cc(OC23[CH]SCCC2CCCC3)c1 + hydrogen atom ([H]), 90.6
- C-H: Cc1cc(O)cc(OC23CCCCC2C[CH]SC3)c1 + hydrogen atom ([H]), 92.4
- C-H: Cc1cc(O)cc(OC23CCCC[C]2CCSC3)c1 + hydrogen atom ([H]), 96.6
- C-H: Cc1cc(O)cc(OC23CC[CH]CC2CCSC3)c1 + hydrogen atom ([H]), 97.1
- C-H: Cc1cc(O)cc(OC23CCCCC2[CH]CSC3)c1 + hydrogen atom ([H]), 97.2
- C-O: Cc1c[c]cc(O)c1 + [O]C12CCCCC1CCSC2, 97.9
- C-H: Cc1cc(O)cc(OC23CCC[CH]C2CCSC3)c1 + hydrogen atom ([H]), 98.0
- C-H: Cc1cc(O)cc(OC23C[CH]CCC2CCSC3)c1 + hydrogen atom ([H]), 98.3
- C-H: Cc1cc(O)cc(OC23[CH]CCCC2CCSC3)c1 + hydrogen atom ([H]), 99.6
- C-C: methyl radical ([CH3]) + Oc1c[c]cc(OC23CCCCC2CCSC3)c1, 101.8
- C-O: Cc1c[c]cc(OC23CCCCC2CCSC3)c1 + hydroxyl radical ([OH]), 111.4
- C-H: Cc1[c]c(OC23CCCCC2CCSC3)cc(O)c1 + hydrogen atom ([H]), 111.5
- C-H: Cc1[c]c(O)cc(OC23CCCCC2CCSC3)c1 + hydrogen atom ([H]), 114.0
- C-H: Cc1cc(O)[c]c(OC23CCCCC2CCSC3)c1 + hydrogen atom ([H]), 114.0

**Cc1cc(OC(C)S(N)(=O)=O)n[nH]1**

- C-O: Cc1cc([O])n[nH]1 + C[CH]S(N)(=O)=O, 65.8
- C-S: C[CH]Oc1cc(C)[nH]n1 + N[S](=O)=O, 71.4
- N-S: Cc1cc(OC(C)[S](=O)=O)n[nH]1 + amino radical ([NH2]), 75.9
- C-C: Cc1cc(O[CH]S(N)(=O)=O)n[nH]1 + methyl radical ([CH3]), 91.2
- C-H: [CH2]c1cc(OC(C)S(N)(=O)=O)n[nH]1 + hydrogen atom ([H]), 91.7
- C-H: C[C](Oc1cc(C)[nH]n1)S(N)(=O)=O + hydrogen atom ([H]), 97.0
- N-H: CC1=CC(OC(C)S(N)(=O)=O)=N[N]1 + hydrogen atom ([H]), 97.8
- C-H: [CH2]C(Oc1cc(C)[nH]n1)S(N)(=O)=O + hydrogen atom ([H]), 103.0
- N-H: Cc1cc(OC(C)S([NH])(=O)=O)n[nH]1 + hydrogen atom ([H]), 107.3
- C-O: Cc1c[c]n[nH]1 + CC([O])S(N)(=O)=O, 109.1
- C-C: methyl radical ([CH3]) + CC(Oc1c[c][nH]n1)S(N)(=O)=O, 112.1
- C-H: Cc1[c]c(OC(C)S(N)(=O)=O)n[nH]1 + hydrogen atom ([H]), 122.3

**Cc1cc(OC(F)(F)F)c(S(C)(=O)=O)c(Oc2ccsn2)n1**

- C-S: Cc1cc(OC(F)(F)F)c([S](=O)=O)c(Oc2ccsn2)n1 + methyl radical ([CH3]), 72.2
- C-S: Cc1cc(OC(F)(F)F)[c]c(Oc2ccsn2)n1 + C[S](=O)=O, 75.8
- C-O: Cc1cc(OC(F)(F)F)c(S(C)(=O)=O)[c]n1 + [O]c1ccsn1, 79.6
- C-O: Cc1cc(OC(F)(F)F)c(S(C)(=O)=O)c([O])n1 + [c]1ccsn1, 87.9
- C-H: [CH2]c1cc(OC(F)(F)F)c(S(C)(=O)=O)c(Oc2ccsn2)n1 + hydrogen atom ([H]), 91.2
- C-C: methyl radical ([CH3]) + CS(=O)(=O)c1c(OC(F)(F)F)c[c]nc1Oc1ccsn1, 101.5
- C-H: [CH2]S(=O)(=O)c1c(OC(F)(F)F)cc(C)nc1Oc1ccsn1 + hydrogen atom ([H]), 104.5
- C-O: Cc1c[c]c(S(C)(=O)=O)c(Oc2ccsn2)n1 + [O]C(F)(F)F, 105.6
- C-H: Cc1cc(OC(F)(F)F)c(S(C)(=O)=O)c(Oc2c[c]sn2)n1 + hydrogen atom ([H]), 117.2
- C-H: Cc1cc(OC(F)(F)F)c(S(C)(=O)=O)c(Oc2[c]csn2)n1 + hydrogen atom ([H]), 117.7

**Cc1cc(OCC(F)(F)F)c(C(F)(F)F)s1**

- C-O: Cc1cc([O])c(C(F)(F)F)s1 + [CH2]C(F)(F)F, 60.0
- C-H: [CH2]c1cc(OCC(F)(F)F)c(C(F)(F)F)s1 + hydrogen atom ([H]), 86.7
- C-C: [CH2]Oc1cc(C)sc1C(F)(F)F + F[C](F)F, 94.3
- C-H: Cc1cc(O[CH]C(F)(F)F)c(C(F)(F)F)s1 + hydrogen atom ([H]), 97.7
- C-O: Cc1c[c]c(C(F)(F)F)s1 + [O]CC(F)(F)F, 100.9
- C-C: methyl radical ([CH3]) + FC(F)(F)COc1c[c]sc1C(F)(F)F, 109.2
- C-C: Cc1cc(OCC(F)(F)F)[c]s1 + F[C](F)F, 111.5
- C-H: Cc1[c]c(OCC(F)(F)F)c(C(F)(F)F)s1 + hydrogen atom ([H]), 115.4
- C-F: Cc1cc(OCC(F)(F)F)c([C](F)F)s1 + fluorine atom ([F]), 118.0
- C-F: Cc1cc(OC[C](F)F)c(C(F)(F)F)s1 + fluorine atom ([F]), 126.8

**Cc1cc(OCO)cc(OC(F)(F)F)c1C(=O)CF**

- C-O: Cc1cc([O])cc(OC(F)(F)F)c1C(=O)CF + [CH2]O, 72.0
- C-O: Cc1cc(OCO)cc([O])c1C(=O)CF + F[C](F)F, 79.7
- C-C: Cc1cc(OCO)cc(OC(F)(F)F)c1[C]=O + [CH2]F, 81.1
- C-H: Cc1cc(OCO)cc(OC(F)(F)F)c1C(=O)[CH]F + hydrogen atom ([H]), 90.8
- C-H: [CH2]c1cc(OCO)cc(OC(F)(F)F)c1C(=O)CF + hydrogen atom ([H]), 91.2
- C-C: Cc1[c]c(OC(F)(F)F)cc(OCO)c1 + O=[C]CF, 97.6
- C-H: Cc1cc(O[CH]O)cc(OC(F)(F)F)c1C(=O)CF + hydrogen atom ([H]), 97.6
- C-O: [CH2]Oc1cc(C)c(C(=O)CF)c(OC(F)(F)F)c1 + hydroxyl radical ([OH]), 98.9
- C-O: Cc1c[c]cc(OC(F)(F)F)c1C(=O)CF + [O]CO, 101.3
- C-F: [CH2]C(=O)c1c(C)cc(OCO)cc1OC(F)(F)F + fluorine atom ([F]), 103.9
- C-C: methyl radical ([CH3]) + O=C(CF)c1[c]cc(OCO)cc1OC(F)(F)F, 104.9
- O-H: Cc1cc(OC[O])cc(OC(F)(F)F)c1C(=O)CF + hydrogen atom ([H]), 106.4
- C-O: Cc1cc(OCO)c[c]c1C(=O)CF + [O]C(F)(F)F, 106.8
- C-H: Cc1[c]c(OCO)cc(OC(F)(F)F)c1C(=O)CF + hydrogen atom ([H]), 114.3
- C-H: Cc1cc(OCO)[c]c(OC(F)(F)F)c1C(=O)CF + hydrogen atom ([H]), 115.2
- C-F: Cc1cc(OCO)cc(O[C](F)F)c1C(=O)CF + fluorine atom ([F]), 127.2

**Cc1cc(Oc2cncnc2CC(O)O)ccc1C(=O)O**

- C-O: Cc1cc([O])ccc1C(=O)O + OC(O)Cc1[c]cncn1, 82.4
- C-O: Cc1c[c]ccc1C(=O)O + [O]c1cncnc1CC(O)O, 82.8
- C-C: [CH2]c1ncncc1Oc1ccc(C(=O)O)c(C)c1 + O[CH]O, 83.4
- C-H: [CH2]c1cc(Oc2cncnc2CC(O)O)ccc1C(=O)O + hydrogen atom ([H]), 89.8
- C-H: Cc1cc(Oc2cncnc2[CH]C(O)O)ccc1C(=O)O + hydrogen atom ([H]), 92.9
- C-H: Cc1cc(Oc2cncnc2C[C](O)O)ccc1C(=O)O + hydrogen atom ([H]), 95.6
- C-O: Cc1cc(Oc2cncnc2C[CH]O)ccc1C(=O)O + hydroxyl radical ([OH]), 99.0
- C-C: methyl radical ([CH3]) + O=C(O)c1[c]cc(Oc2cncnc2CC(O)O)cc1, 102.4
- C-C: Cc1cc(Oc2[c]ncnc2)ccc1C(=O)O + [CH2]C(O)O, 103.6
- C-C: Cc1[c]ccc(Oc2cncnc2CC(O)O)c1 + O=[C]O, 105.8
- C-H: Cc1cc(Oc2[c]ncnc2CC(O)O)ccc1C(=O)O + hydrogen atom ([H]), 106.6
- C-O: Cc1cc(Oc2cncnc2CC(O)O)ccc1[C]=O + hydroxyl radical ([OH]), 106.8
- O-H: Cc1cc(Oc2cncnc2CC(O)O)ccc1C([O])=O + hydrogen atom ([H]), 107.3
- O-H: Cc1cc(Oc2cncnc2CC([O])O)ccc1C(=O)O + hydrogen atom ([H]), 107.7
- C-H: Cc1cc(Oc2cn[c]nc2CC(O)O)ccc1C(=O)O + hydrogen atom ([H]), 109.9
- C-H: Cc1cc(Oc2cncnc2CC(O)O)c[c]c1C(=O)O + hydrogen atom ([H]), 112.4
- C-H: Cc1[c]c(Oc2cncnc2CC(O)O)ccc1C(=O)O + hydrogen atom ([H]), 113.8
- C-H: Cc1cc(Oc2cncnc2CC(O)O)[c]cc1C(=O)O + hydrogen atom ([H]), 115.5